**Computed conformers (gas phase, atoms numbered as in the SMILES, hydrogens last, from a machine-learned potential, ±0.4 kJ/mol)**

CS[C@@H]1CCCN[C@@H]2CCS[C@@H]21:

conformer  shape              ΔE (kJ/mol)
1          C1-S2-C3-C4 -132°  0.0
2          C1-S2-C3-C4 -176°  4.3
3          C1-S2-C3-C4 177°   5.4
4          C1-S2-C3-C4 -71°   9.3
5          C1-S2-C3-C4 53°    10.3

CS[C@@H]1CCCN[C@@H]2CCS[C@H]21:

conformer  shape              ΔE (kJ/mol)
1          C1-S2-C3-C4 -75°   0.0
2          C1-S2-C3-C4 72°    0.4
3          C1-S2-C3-C4 -174°  1.8
4          C1-S2-C3-C4 -129°  2.7
5          C1-S2-C3-C4 -131°  4.0

CS[C@@H]1CCCN[C@H]2CCS[C@@H]21:

conformer  shape              ΔE (kJ/mol)
1          C1-S2-C3-C4 -126°  0.0
2          C1-S2-C3-C4 -170°  4.1
3          C1-S2-C3-C4 -64°   5.4
4          C1-S2-C3-C4 -126°  5.4
5          C1-S2-C3-C4 -74°   8.9

CS[C@@H]1CCCNN(/C=N/O)C1:

conformer  shape                                                                                      ΔE (kJ/mol)
1          C1-S2-C3-C4 -76°; N7-N8-C9-N10 -9°; C9-N10-O11-H25 -178°; hydrogen bond N7-H···N10 2.16 Å  0.0
2          C1-S2-C3-C4 54°; N7-N8-C9-N10 -10°; C9-N10-O11-H25 -179°; hydrogen bond N7-H···N10 2.16 Å  1.0
3          C1-S2-C3-C4 -174°; N7-N8-C9-N10 -9°; C9-N10-O11-H25 180°                                   2.7
4          C1-S2-C3-C4 54°; N7-N8-C9-N10 -7°; C9-N10-O11-H25 -179°                                    5.2
5          C1-S2-C3-C4 -168°; N7-N8-C9-N10 -7°; C9-N10-O11-H25 -178°                                  5.2